## Calculated conformers (gas phase, atoms numbered as in the SMILES, hydrogens last, machine-learned potential, ±0.4 kJ/mol)

### CP(C)[C@@H]1[C@H]2[C@H](C3CCC3)[C@H]21

conformer	shape	ΔE (kJ/mol)
1	C1-P2-C4-C5 -96°; C5-C6-C7-C8 97°	0.00
2	C1-P2-C4-C5 -97°; C5-C6-C7-C8 -21°	1.10
3	C1-P2-C4-C5 151°; C5-C6-C7-C8 97°	7.56
4	C1-P2-C4-C5 25°; C5-C6-C7-C8 -151°	8.43
5	C1-P2-C4-C5 152°; C5-C6-C7-C8 -148°	8.61

### C#C[C@H]1CCNCC[C@@H]1C#CNO

conformer	shape	ΔE (kJ/mol)
1	C11-N12-O13-H27 -117°	0.00
2	C11-N12-O13-H27 117°	1.79
3	C11-N12-O13-H27 -116°	1.87
4	C11-N12-O13-H27 113°	2.93
5	C11-N12-O13-H27 -114°	6.06